Reaction enthalpies from bond strengths (calculated, isolated molecules, 298.15 K, bond dissociation enthalpies in kJ/mol, from a machine-learned potential, ±2 kJ/mol)

NCC(O)C=Cc1ccncc1 + Cl (hydrogen chloride) → NCC(O)C=Cc1ccnc(Cl)c1 + [H][H] (hydrogen); broken C-H in NCC(O)C=Cc1ccncc1 449.5, Cl-H in Cl (hydrogen chloride) 431.1; formed C-Cl in NCC(O)C=Cc1ccnc(Cl)c1 390.4, H-H in [H][H] (hydrogen) 435.4; ΔH 880.6 - 825.8 = 54.8 kJ/mol

CC(=O)OCOP(=O)(O)OP(=O)(O)O + O (water) → CO (methanol) + O=COCOP(=O)(O)OP(=O)(O)O; broken C-C in CC(=O)OCOP(=O)(O)OP(=O)(O)O 416.1, O-H in O (water) 496.4; formed C-O in CO (methanol) 384.1, C-H in O=COCOP(=O)(O)OP(=O)(O)O 419.8; ΔH 912.5 - 803.9 = 108.6 kJ/mol

C#Cc1cnccc1C(=O)OC + OO (hydrogen peroxide) → COC(=O)O + C#Cc1cnccc1O; broken C-C in C#Cc1cnccc1C(=O)OC 433.8, O-O in OO (hydrogen peroxide) 209.5; formed C-O in COC(=O)O 468.3, C-O in C#Cc1cnccc1O 486.8; ΔH 643.3 - 955.1 = -311.8 kJ/mol

C#Cc1cccc(C(=O)O)n1 + Cl (hydrogen chloride) → C#Cc1cccc(Cl)n1 + O=CO (formic acid); broken C-C in C#Cc1cccc(C(=O)O)n1 428.6, Cl-H in Cl (hydrogen chloride) 431.1; formed C-Cl in C#Cc1cccc(Cl)n1 387.1, C-H in O=CO (formic acid) 411.6; ΔH 859.7 - 798.7 = 61.0 kJ/mol

NCc1csnn1 + S (hydrogen sulfide) → NS + Cc1csnn1; broken N-C in NCc1csnn1 316.3, S-H in S (hydrogen sulfide) 380.5; formed N-S in NS 278.6, C-H in Cc1csnn1 384.8; ΔH 696.8 - 663.4 = 33.4 kJ/mol